Bonds broken and formed, calculated (isolated molecules, 298.15 K, bond dissociation enthalpies in kJ/mol, from a machine-learned potential, ±2 kJ/mol):

CC(C#N)CCC(N)=O + Cl -> NCl + CC(C#N)CCC=O: ΔH 217 kJ/mol
  broken: N-C in CC(C#N)CCC(N)=O 419, Cl-H in Cl 431
  formed: N-Cl in NCl 256, C-H in CC(C#N)CCC=O 377

CC(C#N)CCCN + Cl -> NCCl + CCC(C)C#N: ΔH 9 kJ/mol
  broken: C-C in CC(C#N)CCCN 347, Cl-H in Cl 431
  formed: C-Cl in NCCl 343, C-H in CCC(C)C#N 426

CC(C#N)CCCO + N -> CC(N)CCCO + C#N: ΔH 58 kJ/mol
  broken: C-C in CC(C#N)CCCO 504, N-H in N 449
  formed: C-N in CC(N)CCCO 367, C-H in C#N 528

CC(C#N)CCS + O -> N#CC(O)CCS + C: ΔH 45 kJ/mol
  broken: C-C in CC(C#N)CCS 347, O-H in O 496
  formed: C-O in N#CC(O)CCS 360, C-H in C 438

CC(C)C(C)CCC#N + O -> CC(C)C(C)CCO + C#N: ΔH 84 kJ/mol
  broken: C-C in CC(C)C(C)CCC#N 509, O-H in O 496
  formed: C-O in CC(C)C(C)CCO 393, C-H in C#N 528